Computed positions (nm), a relaxed molecule. Atoms in no particular order

H1: at (-0.0784, -0.1167, 0.0998)
H2: at (0.1610, 0.1932, -0.1163)
H3: at (0.0631, 0.1269, 0.1214)
F4: at (-0.0886, 0.1420, -0.4782)
O5: at (-0.0824, -0.0284, -0.1020)
H6: at (0.0875, 0.2317, -0.3422)
H7: at (-0.0618, -0.0169, -0.3572)
H8: at (0.0137, -0.2785, 0.3856)
C9: at (0.0358, 0.1587, -0.2812)
C10: at (0.0121, 0.0401, -0.0664)
H11: at (-0.1723, 0.1072, -0.2982)
O12: at (0.1220, -0.0404, 0.3317)
N13: at (-0.0024, -0.0706, 0.1469)
C14: at (0.0769, 0.1376, -0.1555)
C15: at (0.0689, 0.0290, 0.0729)
H16: at (-0.1066, -0.1571, 0.4261)
H17: at (0.1754, 0.0052, 0.0661)
C18: at (-0.0528, -0.2036, 0.3437)
H19: at (-0.1241, -0.2515, 0.2770)
C20: at (-0.0779, 0.0905, -0.3498)
C21: at (0.0305, -0.0982, 0.2755)

Bonds of each atom but hydrogen, with their lengths:
F4: C20 0.1388
O5: C10 0.1220
C9: H6 0.1083, C14 0.1339, C20 0.1493
C10: O5 0.1220, C14 0.1471, C15 0.1508
O12: C21 0.1219
N13: H1 0.1006, C15 0.1431, C21 0.1356
C14: H2 0.1082, C9 0.1339, C10 0.1471
C15: H3 0.1094, C10 0.1508, N13 0.1431, H17 0.1093
C18: H8 0.1086, H16 0.1088, H19 0.1088, C21 0.1507
C20: F4 0.1388, H7 0.1089, C9 0.1493, H11 0.1089
C21: O12 0.1219, N13 0.1356, C18 0.1507

Double bonds: O5=C10, C9=C14, O12=C21

SMILES: CC(=O)NCC(=O)/C=C\CF

Atoms in the order of the SMILES: C18, C21, O12, N13, C15, C10, O5, C14, C9, C20, F4